Computed electron affinities of radicals (isolated molecules, 298.15 K, ±0.019 eV)

radical,anion,electron affinity (eV)
CCO[CH]C(C)=O,CCO[CH-]C(C)=O,1.397
[CH2]C(=O)COCC,[CH2-]C(=O)COCC,1.919